Geometry, computed (isolated molecules, Å, at the energy minimum):

21
C9H8N2O2
H 1.657 -2.975 1.541
C -1.952 2.141 -0.661
C -2.727 1.100 -1.249
H -2.106 -1.047 -1.478
C -0.769 1.569 -0.288
C 0.398 2.115 0.363
C 1.598 -2.254 0.727
N -0.479 -2.890 -0.736
H 0.305 3.150 0.679
C 1.764 0.203 0.213
H -2.224 3.173 -0.530
O 2.301 -0.059 -0.836
H 2.234 -0.695 2.068
O -0.771 0.247 -0.601
C 1.491 -0.837 1.281
N 1.498 1.518 0.612
C 0.449 -2.611 -0.106
C -1.963 -0.023 -1.183
H 2.498 -2.343 0.121
H 0.514 -0.652 1.727
H -3.715 1.172 -1.665
SMILES: N#CCCC(=O)/N=C\c1ccco1

21
C9H8N2OS
H -1.638 -2.595 -3.385
S 0.477 -1.463 -3.004
H 0.004 1.575 3.092
C 0.044 0.532 2.784
C -0.838 -0.129 -1.253
O 0.279 2.330 0.682
H 2.112 0.462 2.176
C -1.175 -1.823 -2.794
C -1.753 -1.038 -1.831
C -1.275 0.151 2.278
H 2.473 0.341 -2.172
H -2.790 -1.105 -1.544
H 0.262 -0.079 3.659
H -1.117 0.594 -0.504
N 1.912 1.166 -0.427
N -2.295 -0.179 1.846
H 1.092 -0.657 1.293
C 1.662 0.454 -1.455
C 1.126 0.344 1.725
C 0.430 -0.247 -1.780
C 1.007 1.367 0.611
SMILES: N#CCCC(=O)/N=C\c1cccs1